## Conformers (calculated, isolated molecules, atoms numbered as in the SMILES, hydrogens last, from a machine-learned potential, ±0.1 kcal/mol)

### COC(=O)CC(=O)/N=C/[C@@H]1CO1

conformer: shape | energy above the lowest (kcal/mol)
1: C1-O2-C3-O4 -1°; O2-C3-C5-C6 173°; C3-C5-C6-O7 108°; C5-C6-N8-C9 114°; N8-C9-C10-C11 -146° | 0.00
2: C1-O2-C3-O4 1°; O2-C3-C5-C6 -165°; C3-C5-C6-O7 -120°; C5-C6-N8-C9 -120°; N8-C9-C10-C11 -142° | 0.02
3: C1-O2-C3-O4 -4°; O2-C3-C5-C6 -87°; C3-C5-C6-O7 6°; C5-C6-N8-C9 135°; N8-C9-C10-C11 -145° | 0.91
4: C1-O2-C3-O4 4°; O2-C3-C5-C6 80°; C3-C5-C6-O7 7°; C5-C6-N8-C9 136°; N8-C9-C10-C11 -146° | 0.96
5: C1-O2-C3-O4 4°; O2-C3-C5-C6 79°; C3-C5-C6-O7 9°; C5-C6-N8-C9 135°; N8-C9-C10-C11 -148° | 0.97

### COC(=O)CC(=O)/N=C\[C@@H]1CO1

1: C1-O2-C3-O4 1°; O2-C3-C5-C6 -170°; C3-C5-C6-O7 -110°; C5-C6-N8-C9 -123°; N8-C9-C10-C11 -140° | 0.00
2: C1-O2-C3-O4 -1°; O2-C3-C5-C6 168°; C3-C5-C6-O7 119°; C5-C6-N8-C9 117°; N8-C9-C10-C11 -140° | 0.04
3: C1-O2-C3-O4 4°; O2-C3-C5-C6 82°; C3-C5-C6-O7 1°; C5-C6-N8-C9 103°; N8-C9-C10-C11 52° | 1.10

### COC(=O)CC(=O)/N=C/C=O

1: C1-O2-C3-O4 -1°; O2-C3-C5-C6 175°; C3-C5-C6-O7 111°; C5-C6-N8-C9 112°; N8-C9-C10-O11 179° | 0.00
2: C1-O2-C3-O4 -1°; O2-C3-C5-C6 179°; C3-C5-C6-O7 107°; C5-C6-N8-C9 111°; N8-C9-C10-O11 179° | 0.00
3: C1-O2-C3-O4 0°; O2-C3-C5-C6 40°; C3-C5-C6-O7 -127°; C5-C6-N8-C9 -117°; N8-C9-C10-O11 -177° | 1.08
4: C1-O2-C3-O4 3°; O2-C3-C5-C6 86°; C3-C5-C6-O7 -7°; C5-C6-N8-C9 -124°; N8-C9-C10-O11 -179° | 1.56

### COC(=O)CC(=O)/N=C/CC(=O)O

1: C1-O2-C3-O4 2°; O2-C3-C5-C6 141°; C3-C5-C6-O7 121°; C5-C6-N8-C9 98°; N8-C9-C10-C11 110° | 0.00
2: C1-O2-C3-O4 -1°; O2-C3-C5-C6 170°; C3-C5-C6-O7 114°; C5-C6-N8-C9 126°; N8-C9-C10-C11 4°; hydrogen bond O13-H···N8 1.77 Å | 0.74
3: C1-O2-C3-O4 -1°; O2-C3-C5-C6 170°; C3-C5-C6-O7 116°; C5-C6-N8-C9 123°; N8-C9-C10-C11 141° | 0.79
4: C1-O2-C3-O4 0°; O2-C3-C5-C6 -179°; C3-C5-C6-O7 131°; C5-C6-N8-C9 133°; N8-C9-C10-C11 105°; hydrogen bond O13-H···O4 1.93 Å | 1.94

### COC(=O)CC(=O)/N=C\CC(=O)O

1: C1-O2-C3-O4 -1°; O2-C3-C5-C6 175°; C3-C5-C6-O7 109°; C5-C6-N8-C9 126°; N8-C9-C10-C11 101°; hydrogen bond O13-H···O7 1.79 Å | 0.00
2: C1-O2-C3-O4 2°; O2-C3-C5-C6 125°; C3-C5-C6-O7 126°; C5-C6-N8-C9 108°; N8-C9-C10-C11 -120° | 0.25
3: C1-O2-C3-O4 0°; O2-C3-C5-C6 157°; C3-C5-C6-O7 122°; C5-C6-N8-C9 115°; N8-C9-C10-C11 -122° | 0.52
4: C1-O2-C3-O4 -1°; O2-C3-C5-C6 163°; C3-C5-C6-O7 120°; C5-C6-N8-C9 123°; N8-C9-C10-C11 -165° | 0.87
5: C1-O2-C3-O4 -1°; O2-C3-C5-C6 159°; C3-C5-C6-O7 121°; C5-C6-N8-C9 122°; N8-C9-C10-C11 -165° | 0.87

### COC(=O)CC(=O)/N=C\[S@@](C)=O

1: C1-O2-C3-O4 2°; O2-C3-C5-C6 -163°; C3-C5-C6-O7 -170°; C5-C6-N8-C9 -93°; N8-C9-S10-C11 -108° | 0.00
2: C1-O2-C3-O4 -2°; O2-C3-C5-C6 -35°; C3-C5-C6-O7 133°; C5-C6-N8-C9 121°; N8-C9-S10-C11 108° | 0.43
3: C1-O2-C3-O4 0°; O2-C3-C5-C6 176°; C3-C5-C6-O7 121°; C5-C6-N8-C9 124°; N8-C9-S10-C11 96° | 0.88
4: C1-O2-C3-O4 0°; O2-C3-C5-C6 -168°; C3-C5-C6-O7 83°; C5-C6-N8-C9 -106°; N8-C9-S10-C11 -92° | 1.31
5: C1-O2-C3-O4 2°; O2-C3-C5-C6 53°; C3-C5-C6-O7 50°; C5-C6-N8-C9 -105°; N8-C9-S10-C11 -94° | 1.36